Calculated reaction enthalpies from bond strengths (gas phase, 298.15 K, bond dissociation enthalpies in kcal/mol, machine-learned potential, ±0.6 kcal/mol):

CC(C)c1ccc(CN)cn1 + Br -> CC(C)c1ccc(Br)cn1 + CN; broken C-C in CC(C)c1ccc(CN)cn1 96.2, Br-H in Br 87.2; formed C-Br in CC(C)c1ccc(Br)cn1 82.2, C-H in CN 92.7; ΔH 183.4 - 174.9 = 8.5 kcal/mol

C=CCC(=O)N(C)Cc1ccccc1 + F -> C=CF + CC(=O)N(C)Cc1ccccc1; broken C-C in C=CCC(=O)N(C)Cc1ccccc1 97.3, F-H in F 136.3; formed C-F in C=CF 124.1, C-H in CC(=O)N(C)Cc1ccccc1 99.0; ΔH 233.6 - 223.1 = 10.5 kcal/mol